A distorted molecule: calculated positions (Å) and forces (eV/Å, ±0.009); atoms in the order of the SMILES, hydrogens last

FC(F)(F)/C=C/C=C\C=C\c1ccc(Cl)cc1

Energy above the relaxed shape: 0.520 eV

atom x y z Fx Fy Fz
F1 1.635 -4.397 -3.848 -0.310 0.310 -0.362
C2 0.818 -3.315 -3.932 -0.599 -1.641 1.652
F3 0.317 -3.271 -5.146 -0.299 -0.176 -0.532
F4 -0.211 -3.589 -3.049 0.833 0.436 -1.026
C5 1.546 -2.108 -3.590 0.018 2.588 1.845
C6 1.200 -1.289 -2.535 0.723 -0.434 -1.038
C7 1.933 -0.022 -2.231 -0.394 -2.176 -0.978
C8 1.654 0.760 -1.194 -0.516 0.471 1.185
C9 0.642 0.570 -0.176 -1.175 -0.745 -0.097
C10 0.410 1.443 0.843 1.605 -0.262 -2.003
C11 -0.586 1.361 1.844 -0.366 1.399 2.017
C12 -1.595 0.434 1.893 -0.662 -2.007 -1.127
C13 -2.520 0.334 2.918 1.100 2.614 1.226
C14 -2.489 1.300 3.969 1.421 0.146 -1.371
Cl15 -3.612 1.216 5.261 -0.125 -0.009 0.090
C16 -1.488 2.318 3.949 -0.635 -2.324 -1.190
C17 -0.549 2.295 2.904 -0.600 0.278 0.522
H18 2.372 -1.834 -4.234 -0.068 -0.156 -0.063
H19 0.360 -1.609 -1.902 0.499 0.323 -0.363
H20 2.788 0.220 -2.858 -0.296 -0.027 -0.036
H21 2.247 1.633 -1.076 0.502 0.690 0.125
H22 -0.020 -0.324 -0.304 0.649 0.857 0.302
H23 1.092 2.298 0.867 -0.248 -0.101 0.233
H24 -1.625 -0.305 1.066 -0.220 0.457 0.720
H25 -3.261 -0.385 2.965 -1.221 -1.419 -0.191
H26 -1.421 2.970 4.773 0.116 0.843 0.592
H27 0.209 3.059 2.926 0.265 0.065 -0.129